**Calculated isomers (gas phase, 298.15 K)**

C11H13NO2 (±1 kJ/mol):

isomer,ΔH relative to the lowest isomer listed (kJ/mol)
CC(=O)N/C=C/c1cccc(CO)c1,0.9
CC(=O)N/C=C\c1cccc(CO)c1,0.0

C14H15N5O4S (±1.4 kJ/mol):

isomer,ΔH relative to the lowest isomer listed (kJ/mol)
O=C(Nc1cc2ncccc2nn1)N[C@H]1OCS[C@H]2OCOC[C@H]12,21.6
O=C(Nc1cc2ncccc2nn1)N[C@H]1OCS[C@@H]2OCOC[C@@H]12,13.2
O=C(Nc1cc2ncccc2nn1)N[C@H]1OCS[C@H]2OCOC[C@@H]12,7.7
O=C(Nc1cc2ncccc2nn1)N[C@H]1OCS[C@@H]2OCOC[C@H]12,0.0

C6H6O3 (±0.8 kJ/mol):

isomer,ΔH relative to the lowest isomer listed (kJ/mol)
C=C/C=C(\C=O)C(=O)O,6.0
C=C/C=C(/C=O)C(=O)O,0.0

C11H10FNO3 (±1.1 kJ/mol):

isomer,ΔH relative to the lowest isomer listed (kJ/mol)
O=C(O)CCC(=O)/N=C\c1ccc(F)cc1,10.7
O=C(O)CCC(=O)/N=C/c1ccc(F)cc1,0.0

C4H8ClNO2S2 (±0.8 kJ/mol):

isomer,ΔH relative to the lowest isomer listed (kJ/mol)
NS(=O)(=O)[C@H]1CS[C@@H](Cl)C1,7.6
NS(=O)(=O)[C@H]1CS[C@H](Cl)C1,0.0

C7H11NO4 (±2 kJ/mol):

isomer,ΔH relative to the lowest isomer listed (kJ/mol)
CC(=O)ON1CC[C@H](C(=O)O)C1,178.2
COC(=O)[C@H]1CN(C=O)CCO1,134.9
CC(=O)COC(=O)[C@H](N)C(C)=O,107.0
COC(=O)N1CC[C@H](C(=O)O)C1,25.3
COC(=O)[C@H]1CCN(C(=O)O)C1,20.7
CC(=O)O[C@H]1CCN(C(=O)O)C1,0.0